Reaction enthalpies from bond strengths (calculated, gas phase, 298.15 K, bond dissociation enthalpies in kcal/mol, ±0.5 kcal/mol)

COC(=O)C1CCC(C=O)C1 + O -> COO + O=CC1CCC(C=O)C1; broken O-C in COC(=O)C1CCC(C=O)C1 100.1, O-H in O 118.6; formed O-O in COO 44.1, C-H in O=CC1CCC(C=O)C1 89.5; ΔH 218.7 - 133.6 = 85.1 kcal/mol